**Conformers (calculated, gas phase, atoms numbered as in the SMILES, hydrogens last, ±0.004 eV)**

**O=C(Oc1cncnc1F)[C@H]1OC[C@@H]2CCCC[C@@H]21**

conformer: shape | energy above the lowest (eV)
1: O1-C2-O3-C4 -7°; C2-O3-C4-C5 116°; O1-C2-C11-O12 -27°; C13 on C14 equatorial; C11 on C19 axial | 0.000
2: O1-C2-O3-C4 5°; C2-O3-C4-C5 -114°; O1-C2-C11-O12 162°; C13 on C14 axial; C11 on C19 equatorial | 0.013
3: O1-C2-O3-C4 -1°; C2-O3-C4-C5 -55°; O1-C2-C11-O12 -20°; C13 on C14 equatorial; C11 on C19 axial | 0.057
4: O1-C2-O3-C4 1°; C2-O3-C4-C5 112°; O1-C2-C11-O12 -109°; C13 on C14 axial; C11 on C19 equatorial | 0.074

**FC(F)(F)c1ccc([C@H]2CO2)o1**

1: F1-C2-C5-C6 0°; C7-C8-C9-C10 -62° | 0.000
2: F1-C2-C5-C6 -2°; C7-C8-C9-C10 14° | 0.036

**CS[C@H]1O[C@H]1CCO**

1: C1-S2-C3-O4 81°; O4-C5-C6-C7 -63°; C5-C6-C7-O8 72°; C6-C7-O8-H18 -43°; hydrogen bond O8-H···O4 2.09 Å | 0.000
2: C1-S2-C3-O4 80°; O4-C5-C6-C7 -77°; C5-C6-C7-O8 -64°; C6-C7-O8-H18 173° | 0.022
3: C1-S2-C3-O4 83°; O4-C5-C6-C7 -3°; C5-C6-C7-O8 -61°; C6-C7-O8-H18 71°; hydrogen bond O8-H···O4 2.15 Å | 0.026
4: C1-S2-C3-O4 77°; O4-C5-C6-C7 157°; C5-C6-C7-O8 61°; C6-C7-O8-H18 -179° | 0.035
5: C1-S2-C3-O4 69°; O4-C5-C6-C7 164°; C5-C6-C7-O8 -59°; C6-C7-O8-H18 -59° | 0.036

**CS[C@]1(/C=C/[C@]2(C)CCC[C@H]([P@](C)CC(C)C)OCC2)CN1**

1: C1-S2-C3-C4 -72°; S2-C3-C4-C5 115°; C4-C5-C6-C7 -2°; C10-C11-P12-C13 -78°; C11-P12-C14-C15 -97° | 0.000
2: C1-S2-C3-C4 -77°; S2-C3-C4-C5 -119°; C4-C5-C6-C7 -118°; C10-C11-P12-C13 -76°; C11-P12-C14-C15 180° | 0.067
3: C1-S2-C3-C4 -172°; S2-C3-C4-C5 -115°; C4-C5-C6-C7 0°; C10-C11-P12-C13 167°; C11-P12-C14-C15 163° | 0.100
4: C1-S2-C3-C4 -78°; S2-C3-C4-C5 -120°; C4-C5-C6-C7 1°; C10-C11-P12-C13 178°; C11-P12-C14-C15 -177° | 0.115
5: C1-S2-C3-C4 -78°; S2-C3-C4-C5 -123°; C4-C5-C6-C7 -125°; C10-C11-P12-C13 -66°; C11-P12-C14-C15 -72° | 0.147

**CS[C@]1(/C=C/[C@]2(C)CCC[C@@H]([P@@](C)CC(C)C)OCC2)CN1**

1: C1-S2-C3-C4 -78°; S2-C3-C4-C5 -120°; C4-C5-C6-C7 -122°; C10-C11-P12-C13 75°; C11-P12-C14-C15 77° | 0.000
2: C1-S2-C3-C4 -73°; S2-C3-C4-C5 116°; C4-C5-C6-C7 -122°; C10-C11-P12-C13 -52°; C11-P12-C14-C15 159° | 0.034
3: C1-S2-C3-C4 -62°; S2-C3-C4-C5 131°; C4-C5-C6-C7 5°; C10-C11-P12-C13 75°; C11-P12-C14-C15 160° | 0.042
4: C1-S2-C3-C4 67°; S2-C3-C4-C5 -114°; C4-C5-C6-C7 -1°; C10-C11-P12-C13 -177°; C11-P12-C14-C15 -172° | 0.063
5: C1-S2-C3-C4 57°; S2-C3-C4-C5 75°; C4-C5-C6-C7 118°; C10-C11-P12-C13 -175°; C11-P12-C14-C15 -168° | 0.163